Computed geometry (gas phase, Å, at the energy minimum)

43
C13H24F3NO2
C -3.1545 0.3710 0.7938
H 2.3655 -1.1889 0.5123
H 3.6792 0.1418 -0.4976
H -0.5192 -0.0663 3.2760
F -2.9602 0.4707 -1.9837
H -3.5112 0.2607 1.8165
H 0.6011 -1.2334 -1.9610
F -1.7811 -1.3204 -1.8306
H 2.9274 0.3696 -4.0031
C -1.7065 0.0236 -1.8280
C 1.7400 -1.6851 -0.2320
H 0.9015 0.7788 0.2868
H -0.0842 -2.8335 -0.2012
F -1.0501 0.3737 -2.9432
O -1.0203 1.0969 1.6444
C -1.3727 -1.2803 1.1820
C -1.6413 0.1641 0.7595
C 3.3674 0.5649 -1.4496
H -1.7854 -1.9543 0.4307
H 1.3540 -0.4307 -3.9046
C 2.0323 0.2498 -3.3935
C 1.2576 -0.6886 -1.2811
C -1.0935 0.8311 3.0361
H -3.6781 -0.3589 0.1794
H -0.5387 1.8822 4.8222
H 2.3626 -2.4198 -0.7461
H 0.7827 1.3871 -1.3442
H -1.2798 1.6565 -0.6452
N 2.4130 -0.3073 -2.1104
H -1.9199 -1.4618 2.1107
H 0.5123 2.1963 3.4352
H -1.0941 2.9271 3.5061
C 0.5179 0.5452 -0.7044
H 1.0638 -3.2381 1.0778
H -3.4106 1.3685 0.4448
H 1.5421 1.2324 -3.3228
C 0.6391 -2.4129 0.5032
H 2.9824 1.5790 -1.2677
H -2.1302 0.6716 3.3482
C -0.5187 2.0345 3.7440
H 4.2503 0.6557 -2.0811
C -1.0269 0.5942 -0.5980
O -0.0148 -1.5468 1.4195

Structure: CCO[C@]1(C)COCC[C@H](N(C)C)C[C@H]1C(F)(F)F

43
C13H24F3NO2
C -0.3988 -1.6130 -1.2381
C 0.7491 1.7300 -0.6058
H -1.2793 -3.6556 0.8516
O -0.9175 -1.6342 1.1570
H -0.7545 -1.1873 -2.1810
H -0.4677 -2.6985 -1.3361
O 0.9476 -1.2842 -0.9931
H 1.5377 -0.7863 -2.9078
H 1.7481 1.9611 1.9492
H 0.2014 2.6752 -0.7849
H 0.0499 -4.3021 2.8585
H 1.3184 1.6045 -2.6885
H 3.0024 2.4324 -1.9939
H 2.5439 -0.2236 -1.5595
H -3.1739 -1.2609 -1.3064
C 2.8067 2.9215 -1.0436
H -0.2039 1.6061 1.3073
H 0.4128 -3.1449 0.6918
C -2.4744 0.9357 0.8775
C 1.5191 -0.3540 -1.9005
H 2.2491 3.8516 -1.2384
H -0.1990 0.8703 -2.3321
C -1.3727 0.3670 -0.0022
F -2.4138 0.5405 2.1478
C -1.3562 -1.1776 -0.1132
F -3.7050 0.6437 0.4286
C 2.0937 2.6575 1.1917
H -2.6103 -2.8261 -0.7273
H 0.6028 0.1324 0.8296
H 3.1108 2.9471 1.4471
C -0.5105 -2.9893 1.2556
H -1.6340 0.7560 -0.9888
H 0.4677 -2.6038 3.1230
F -2.4008 2.2812 0.8811
C -2.7212 -1.7756 -0.4599
C -0.2882 -3.2759 2.7214
H 1.4616 3.5592 1.2264
C 0.8127 0.9902 -1.9435
C -0.0188 0.9439 0.4664
H -3.3962 -1.7073 0.3875
H 3.7682 3.1869 -0.6092
N 2.1032 2.0373 -0.1265
H -1.2100 -3.1314 3.2813

Structure: CCO[C@]1(C)COCC[C@H](N(C)C)C[C@@H]1C(F)(F)F

43
C13H24F3NO2
H 2.3296 1.6302 -3.5170
C 3.6285 0.6126 -1.3826
H -0.2810 -1.3540 3.3402
F -1.1290 -3.1605 1.1103
H 1.4140 2.4514 -1.8074
H -0.9258 2.2344 -1.9377
C -0.9242 1.1902 1.1574
H 0.0429 1.6588 1.3466
C -3.1671 -0.6693 0.8750
H -3.3802 0.3821 0.6702
C 0.9727 1.8523 -1.0073
H 4.5085 0.2416 -1.9062
F 0.9195 -2.7972 1.6654
C -0.0052 -2.5586 0.7207
H -2.8530 -1.1290 -0.0658
H -5.2100 -1.3029 0.7102
C -0.4968 2.2416 -0.9363
H 1.4977 0.1056 -3.8910
O -1.2921 1.3285 -0.2012
N 2.4395 0.0884 -2.0305
C 1.1985 0.3566 -1.2899
H -0.5506 0.3707 3.5780
C -4.3849 -1.3777 1.4174
H 1.8544 -1.3508 -0.2418
H 0.3932 0.0043 -1.9410
C 2.3735 0.5355 -3.4069
H 3.2612 0.1891 -3.9345
C -0.8564 -0.2851 1.5649
H -0.8461 -1.0511 -0.4332
H 3.6760 1.7116 -1.3832
F 0.4065 -3.2060 -0.3851
C 1.1942 -0.5144 -0.0189
C -0.1738 -1.0800 0.4230
H 3.6813 0.2662 -0.3520
H 1.5006 2.1373 -0.0950
H -4.1628 -2.4293 1.5870
H -1.6642 1.6791 1.7976
H -4.6932 -0.9331 2.3617
C -0.1306 -0.3723 2.9003
H -0.6041 3.2537 -0.5309
H 0.9373 -0.1908 2.7990
H 1.6539 0.0277 0.8088
O -2.1526 -0.7875 1.8619

Structure: CCO[C@]1(C)COCC[C@@H](N(C)C)C[C@H]1C(F)(F)F

43
C13H20N4O5S
H 0.4751 -2.8820 1.2086
N -1.9637 0.4593 -1.3445
O 2.0155 1.3301 -2.6058
H -0.3383 -2.3110 -0.9404
H 1.1592 -0.5890 1.0778
H -3.1768 -2.1211 2.5227
O -1.4305 2.2499 -2.7386
H -2.8854 -0.3089 4.9610
H 0.3772 0.4165 2.3113
C 2.0004 -0.0762 -2.3503
C -0.8375 -1.2537 1.6672
S 0.9771 2.9580 -0.7193
O 5.1739 1.8875 -1.7554
H 2.9262 -0.5196 -2.7249
C -0.2221 -2.5996 1.9944
H 0.3190 -2.5382 2.9381
N 0.0262 -1.5473 -2.6077
H -2.6279 0.0593 -1.9808
N -1.6537 -1.3587 0.4095
H -0.7300 2.9125 -2.7983
H 2.8960 3.9843 -2.3344
H -0.9800 -3.3776 2.0718
H 1.9193 -0.2836 -1.2854
H -4.2171 -1.4379 4.6758
C -0.4298 0.6242 0.2815
H -2.6153 -1.5772 0.6434
C -1.4815 -0.0854 -0.1761
O -1.6271 -0.7471 2.7292
N 3.2898 3.1554 -1.9225
O 0.4887 -2.0791 -1.3910
H 0.5132 -0.2056 -3.9966
C 0.2126 -0.1414 1.3913
H -2.0797 -2.4099 3.8750
C -0.1905 1.6775 -0.6716
C 2.4065 2.1102 -1.5154
C -2.5808 -1.6272 3.2998
H 2.9259 1.4993 -0.7802
C 0.8030 -0.6357 -3.0460
C -1.1611 1.5235 -1.6414
H 5.1656 3.7862 -2.4727
C 4.6258 2.9213 -2.0636
H -3.9908 -0.0393 3.6124
C -3.4764 -0.8025 4.1924

Structure: CCO[C@]1(C)Cc2c([nH]c(O)c2S[C@H](NC=O)OC/C=N\O)N1

34
C11H19FO3
H -2.8601 -0.4583 -0.9691
H 0.9159 -0.2271 -0.5794
H 1.5744 0.6880 3.7602
C 0.6892 0.9505 3.1822
H -2.5609 1.0631 -0.1365
C -0.2601 -2.5402 -1.5671
H -1.1173 -3.6889 0.0581
H -0.5097 -3.2461 -2.3605
H -2.2547 -2.6074 -0.7511
H 0.4182 -0.9173 -2.8440
C -2.4958 -0.0169 -0.0446
C -0.1134 -0.1248 -0.9369
H -3.1145 -0.3505 0.7853
H -0.1676 0.9795 3.8522
C 0.4637 -0.0635 2.0862
H -1.3062 -0.9124 -2.5249
H 2.1926 2.1835 -2.1562
H -0.0176 3.1347 -1.2434
C -1.2201 -2.7115 -0.4080
H 0.2233 2.2154 0.2464
C -0.3302 -1.1078 -2.0754
C 2.7639 2.0443 -0.1559
F 4.0812 1.9972 -0.4073
C 1.8671 2.1491 -1.1247
C -1.0608 -0.4084 0.2480
O -0.9476 -1.7742 0.6231
C 0.4029 2.2193 -0.8300
H 1.3262 -0.0990 1.4140
H 2.5439 1.9987 0.9017
H 0.7518 -2.7689 -1.2260
O -0.7081 0.3394 1.3851
O -0.3208 1.1728 -1.4675
H 0.8277 1.9491 2.7683
H 0.3234 -1.0614 2.4977

Structure: CCO[C@]1(C)OCCC[C@H]1OC/C=C/F

34
C11H19FO3
C 2.3873 2.5166 1.8262
H 0.9970 3.0736 0.2834
H -1.4356 -1.2437 -5.1327
C -0.6835 -1.5523 -4.4235
H 1.2019 -2.1248 -2.6828
F 0.4082 -2.0558 -5.0256
C -0.2815 -0.7810 -0.1333
C -0.7814 -1.4700 -3.1054
H 0.2338 2.6667 1.8281
H -1.6729 0.1404 3.2914
H 1.1769 -1.3799 1.2939
O 0.6053 -0.8481 -1.2346
C -0.9039 -0.0338 2.5422
H 0.1980 -2.7132 0.6807
H -0.4440 -2.0653 3.0556
O 0.8998 1.0548 0.7201
H -0.2950 1.6035 -1.6016
H 2.5537 3.5385 2.1643
H -1.9299 1.1528 -1.0783
C 0.2883 -1.8885 -2.1440
H 2.4350 1.8535 2.6883
H -1.7805 -1.8821 1.9222
C -0.9747 1.5619 -0.7543
H -1.7001 -1.0527 -2.7165
C -0.3924 0.6762 0.3260
C 1.0451 2.4036 1.1451
C 0.1661 -1.6742 1.0117
H -1.1526 2.5628 -0.3688
H 3.1849 2.2438 1.1382
H 0.0512 0.3346 2.9267
H -1.2929 -1.0707 -0.4447
C -0.7905 -1.5034 2.1869
O -1.2999 0.7427 1.4142
H -0.0214 -2.7864 -1.5994

Structure: CCO[C@]1(C)OCCC[C@@H]1OC/C=C\F